Isomers, computed (isolated molecules, 298.15 K)

C6H7F2NO (±0.009 eV)

| isomer | enthalpy above the lowest of these (eV) |
| --- | --- |
| C=C(/C=C\C(F)F)C(N)=O | 0.080 |
| C=C(/C=C/C(F)F)C(N)=O | 0.000 |

C9H15NOSi (±0.02 eV)

| isomer | enthalpy above the lowest of these (eV) |
| --- | --- |
| C#CCCC(=O)/N=C\[Si](C)(C)C | 1.971 |
| NC[SiH2]OCCc1ccccc1 | 0.000 |